## Bonds broken and formed, calculated (isolated molecules, 298.15 K, bond dissociation enthalpies in kcal/mol, from a machine-learned potential, ±0.6 kcal/mol)

CC(C)(C)CNC(=O)OCC(F)(F)F + N → CC(C)(C)N + CNC(=O)OCC(F)(F)F
Broken: C-C in CC(C)(C)CNC(=O)OCC(F)(F)F 82.8, N-H in N 107.2
Formed: C-N in CC(C)(C)N 85.8, C-H in CNC(=O)OCC(F)(F)F 94.6
ΔH = 190.0 - 180.4 = 9.6 kcal/mol